**Tautomeric equilibria, computed (isolated molecules, 298.15 K, machine-learned potential, ±2 kJ/mol)**

tautomer A	tautomer B	ΔH (A to B) (kJ/mol)	ΔG (A to B) (kJ/mol)	B at equilibrium (%)
CC(O)=NCC#CCN(C)C	CC(=O)NCC#CCN(C)C	-52	-56	>99
C=C(O)NCC#CCN(C)C	CC(=O)NCC#CCN(C)C	-106	-111	>99
CC(=O)NCC#CCN=C(C)O	CC(=O)NCC#CCNC(C)=O	-53	-54	>99
C=C(O)NCC#CCNC(C)=O	CC(=O)NCC#CCNC(C)=O	-102	-105	>99
C=C(O)NCC#CCN=C(C)O	CC(=O)NCC#CCNC(C)=O	-148	-159	>99
CC(O)=NCC#CCN=C(C)O	CC(=O)NCC#CCNC(C)=O	-103	-110	>99
CC(O)=NCC#CCS	CC(=O)NCC#CCS	-52	-56	>99
C=C(O)NCC#CCS	CC(=O)NCC#CCS	-102	-107	>99
C=C(O)NCC#CCS(C)(=O)=O	CC(=O)NCC#CCS(C)(=O)=O	-106	-106	>99
CC(O)=NCC#CCS(C)(=O)=O	CC(=O)NCC#CCS(C)(=O)=O	-55	-54	>99